Isomers (calculated, gas phase, 298.15 K):

**C11H9NO3 (±3 kJ/mol)**

isomer: ΔH relative to the lowest isomer listed (kJ/mol)
- C#C[C@@H](NC(=O)c1ccccc1)C(=O)O: 81.7
- O=[N+]([O-])[C@@H](c1ccccc1)c1ccco1: 310.9
- COC(=O)CC(=O)c1cccc(C#N)c1: 3.4
- CC(=O)Oc1cccc(C(=O)CC#N)c1: 0.1
- COC(=O)c1cccc(C(=O)CC#N)c1: 0.0

**C12H11N3O3 (±1.2 kJ/mol)**

- C#CCC(=O)Nc1c(N)cccc1/C=N\OC=O: 11.1
- C#CCC(=O)Nc1c(N)cccc1/C=N/OC=O: 0.0

**C7H9N3O3 (±1 kJ/mol)**

- O=C(NCc1nnco1)[C@@H]1C[C@H]1O: 8.3
- O=C(NCc1nnco1)[C@@H]1C[C@@H]1O: 0.0

**C10H16N6O2 (±3 kJ/mol)**

- O=C(Nc1nn[nH]n1)[C@@H]1C[C@H]2CCOC[C@H]2CN1: 24.7
- CC(=O)[C@@H]1CNCN[C@H](C(=O)Nc2cnn[nH]2)C1: 0.0
- CNCNc1cc[nH]c1[C@@H](NN)C(=O)OCC#N: 108.7
- O=C(COCC1NCCCN1)Nc1ccnnn1: 104.4
- N#C[C@@H]1CC[C@H](CC(O)O)[C@H]1NCc1nn[nH]n1: 45.4